# Isomers, computed (gas phase, 298.15 K, ±1.2 kJ/mol)

## C10H17N3O4

isomer: relative enthalpy (kJ/mol)
- COC(=O)[C@H]1NCN[C@H]1C(=O)N[C@H]1CCOC1: 0
- COC(=O)[C@H]1NCN[C@H]1C(=O)N[C@@H]1CCOC1: 0
- COC(=O)[C@H]1NCN[C@@H]1C(=O)N[C@@H]1CCOC1: 6
- COC(=O)[C@H]1NCN[C@@H]1C(=O)N[C@H]1CCOC1: 2

## C11H12BrN5O2

- C#C[C@H]1C[C@@H]2C[C@](O)(Br)[C@H]2[C@@H]1C(=O)n1nnnc1N: 78
- C#C[C@H]1C[C@H]2C[C@@](O)(Br)[C@H]2[C@@H]1C(=O)n1nnnc1N: 0
- C#C[C@H]1C[C@H]2C[C@@](O)(Br)[C@@H]2[C@@H]1C(=O)n1nnnc1N: 93
- C#C[C@H]1C[C@H]2C[C@](O)(Br)[C@@H]2[C@H]1C(=O)n1nnnc1N: 85

## C15H22N2OS

- O=C(N[C@H]1CCC[C@H]2CCCCS[C@@H]21)c1cc[nH]c1: 0
- O=C(N[C@H]1CCC[C@@H]2CCCCS[C@@H]21)c1cc[nH]c1: 19
- O=C(N[C@H]1CCC[C@@H]2CCCCS[C@H]21)c1cc[nH]c1: 14
- O=C(N[C@H]1CCC[C@H]2CCCCS[C@H]21)c1cc[nH]c1: 0

## C13H23NO3S

- O=C(OCCN[C@H]1CCCOC1)[C@@H]1CCCSC1: 1
- O=C(OCCN[C@H]1CCCOC1)[C@H]1CCCSC1: 0

## C15H24O2

- O=C([C@H]1CCOC1)[C@@]12CCCC[C@@H]1CCCC2: 4
- O=C([C@H]1CCOC1)[C@@]12CCCC[C@H]1CCCC2: 0

## C15H14ClF2N3O2

- Oc1cc(Cl)oc1/N=C/[C@H]1C[C@@H](C(F)F)CCc2cncnc21: 2
- Oc1cc(Cl)oc1/N=C/[C@H]1C[C@H](C(F)F)CCc2cncnc21: 0
- Oc1cc(Cl)oc1/N=C\[C@H]1C[C@H](C(F)F)CCc2cncnc21: 13
- Oc1cc(Cl)oc1/N=C\[C@H]1C[C@@H](C(F)F)CCc2cncnc21: 4

## C4H4N2O3

- NC(=O)c1coc(O)n1: 40
- Nc1cocc1[N+](=O)[O-]: 413
- NC(=O)c1cc(O)no1: 157
- Nc1cc(C(=O)O)on1: 158
- O=C(O)c1nc(O)c[nH]1: 9
- Cc1cc([N+](=O)[O-])no1: 490
- O=C(O)c1c[nH]c(O)n1: 0
- NC(=O)c1nc(O)co1: 69
- Cc1coc([N+](=O)[O-])n1: 410
- O=C(O)c1cc(O)[nH]n1: 78
- Nc1cc(C(=O)O)no1: 152
- Nc1nc(C(=O)O)co1: 35

## C4H10NO2PS

- CP(C)N[C@H](S)C(=O)O: 0
- CSN(C(=O)O)P(C)C: 1
- CP(C)CSC[N+](=O)[O-]: 332